# Computed molecules in contact (gas phase, best geometry found, against the relaxed molecules far apart, ±0.1 kcal/mol)

pair                                               energy gained on contact (kcal/mol)  closest contact
C#CCSCCl with formaldehyde (C=O)                   4.0                                  H···O 2.59 Å
C[C@@H](Br)[C@@H]1CO1 with dimethyl sulfide (CSC)  4.5                                  O···H 2.45 Å
CS[C@@H](Cl)CO with water (O)                      6.6                                  O···H 1.95 Å
FC(F)CP with N-methylacetamide (CNC(C)=O)          6.3                                  H···O 2.42 Å
dimethyl sulfide (CSC) with hydroxylamine (NO)     6.4                                  S···H 2.34 Å
O[C@@H](Cl)C(F)F with acetylene (C#C)              4.0                                  H···C 2.36 Å
Nc1ccco1 with chloromethane (CCl)                  4.3                                  H···Cl 2.77 Å
CCCN=C=O with toluene (Cc1ccccc1)                  6.5                                  H···H 2.64 Å
acetic acid (CC(=O)O) with methyl formate (COC=O)  10.0                                 H···O 1.77 Å
trimethylamine (CN(C)C) with pyridine (c1ccncc1)   4.3                                  N···H 2.42 Å
C[C@@H]1CCO1 with hydrogen fluoride (F)            11.6                                 O···H 1.62 Å
cyclopentane (C1CCCC1) with hydrogen ([H][H])      0.6                                  H···H 2.54 Å